## Bond lengths and angles (calculated, isolated molecules, atoms numbered as in the SMILES, hydrogens last)

### O=S(=O)(Nc1cccnc1)[C@@]12CSC[C@@H]1CC[C@@H](O)C2

bond: length (Å)
O1=S2: 1.426
S2=O3: 1.433
S2-N4: 1.642
N4-C5: 1.416
C5:C6: 1.392
C6:C7: 1.387
C7:C8: 1.390
C8:N9: 1.335
N9:C10: 1.330
S2-C11: 1.830
C11-C12: 1.534
C12-S13: 1.815
S13-C14: 1.819
C14-C15: 1.537
C15-C16: 1.535
C16-C17: 1.530
C17-C18: 1.524
C18-O19: 1.425
C18-C20: 1.525
C10:C5: 1.396
C15-C11: 1.548
C20-C11: 1.534
N4-H21: 1.016
C6-H22: 1.079
C7-H23: 1.080
C8-H24: 1.081
C10-H25: 1.085
C12-H26: 1.090
C12-H27: 1.085
C14-H28: 1.088
C14-H29: 1.088
C15-H30: 1.093
C16-H31: 1.087
C16-H32: 1.092
C17-H33: 1.090
C17-H34: 1.093
C18-H35: 1.090
O19-H36: 0.965
C20-H37: 1.090
C20-H38: 1.094

angle: value (degrees)
O1-S2-O3: 119.1
O1-S2-N4: 108.4
O1-S2-C11: 108.3
O3-S2-N4: 104.4
O3-S2-C11: 108.9
N4-S2-C11: 107.1
S2-N4-C5: 123.4
N4-C5-C6: 122.9
N4-C5-C10: 118.5
C6-C5-C10: 118.5
C5-C6-C7: 117.8
C6-C7-C8: 119.5
C7-C8-N9: 123.1
C8-N9-C10: 117.3

### O=S(=O)(Nc1cccnc1)[C@@]12CSC[C@@H]1CC[C@H](O)C2

bond: length (Å)
O1=S2: 1.427
S2=O3: 1.428
S2-N4: 1.641
N4-C5: 1.415
C5:C6: 1.391
C6:C7: 1.387
C7:C8: 1.390
C8:N9: 1.335
N9:C10: 1.330
S2-C11: 1.811
C11-C12: 1.532
C12-S13: 1.816
S13-C14: 1.819
C14-C15: 1.534
C15-C16: 1.531
C16-C17: 1.527
C17-C18: 1.515
C18-O19: 1.424
C18-C20: 1.527
C10:C5: 1.395
C15-C11: 1.542
C20-C11: 1.538
N4-H21: 1.008
C6-H22: 1.078
C7-H23: 1.080
C8-H24: 1.081
C10-H25: 1.085
C12-H26: 1.089
C12-H27: 1.087
C14-H28: 1.087
C14-H29: 1.087
C15-H30: 1.091
C16-H31: 1.091
C16-H32: 1.090
C17-H33: 1.092
C17-H34: 1.089
C18-H35: 1.091
O19-H36: 0.959
C20-H37: 1.092
C20-H38: 1.093

angle: value (degrees)
O1-S2-O3: 121.2
O1-S2-N4: 104.7
O1-S2-C11: 106.5
O3-S2-N4: 106.9
O3-S2-C11: 108.8
N4-S2-C11: 108.2
S2-N4-C5: 126.4
N4-C5-C6: 122.5
N4-C5-C10: 118.8
C6-C5-C10: 118.6
C5-C6-C7: 117.8
C6-C7-C8: 119.4
C7-C8-N9: 123.1
C8-N9-C10: 117.3

### CO[C@@H]1O[C@H](OCc2cnoc2)OC[C@@H]1COCCO

bond: length (Å)
C1-O2: 1.417
O2-C3: 1.389
C3-O4: 1.426
O4-C5: 1.385
C5-O6: 1.403
O6-C7: 1.424
C7-C8: 1.491
C8:C9: 1.423
C9:N10: 1.306
N10:O11: 1.394
O11:C12: 1.341
C5-O13: 1.390
O13-C14: 1.428
C14-C15: 1.517
C15-C16: 1.511
C16-O17: 1.413
O17-C18: 1.415
C18-C19: 1.507
C19-O20: 1.414
C15-C3: 1.521
C12:C8: 1.354
C1-H21: 1.093
C1-H22: 1.088
C1-H23: 1.086
C3-H24: 1.091
C5-H25: 1.091
C7-H26: 1.093
C7-H27: 1.089
C9-H28: 1.078
C12-H29: 1.076
C14-H30: 1.088
C14-H31: 1.092
C15-H32: 1.092
C16-H33: 1.097
C16-H34: 1.094
C18-H35: 1.096
C18-H36: 1.096
C19-H37: 1.094
C19-H38: 1.088
O20-H39: 0.961

angle: value (degrees)
C1-O2-C3: 113.1
O2-C3-O4: 113.0
O2-C3-C15: 108.1
O4-C3-C15: 110.2
C3-O4-C5: 117.1
O4-C5-O6: 107.8
O4-C5-O13: 114.1
O6-C5-O13: 112.5
C5-O6-C7: 113.3
O6-C7-C8: 112.1
C7-C8-C9: 127.7
C7-C8-C12: 129.6
C9-C8-C12: 102.6
C8-C9-N10: 112.5

### CP(C)COCCO

bond: length (Å)
C1-P2: 1.835
P2-C3: 1.835
P2-C4: 1.841
C4-O5: 1.414
O5-C6: 1.416
C6-C7: 1.507
C7-O8: 1.414
C1-H9: 1.089
C1-H10: 1.089
C1-H11: 1.089
C3-H12: 1.089
C3-H13: 1.089
C3-H14: 1.089
C4-H15: 1.097
C4-H16: 1.097
C6-H17: 1.095
C6-H18: 1.096
C7-H19: 1.088
C7-H20: 1.094
O8-H21: 0.961

angle: value (degrees)
C1-P2-C3: 99.7
C1-P2-C4: 99.5
C3-P2-C4: 99.4
P2-C4-O5: 112.9
C4-O5-C6: 112.3
O5-C6-C7: 106.9
C6-C7-O8: 111.2

### CC(C)(C)CC(C)(C)c1nc[nH]n1

bond: length (Å)
C1-C2: 1.528
C2-C3: 1.531
C2-C4: 1.530
C2-C5: 1.543
C5-C6: 1.544
C6-C7: 1.526
C6-C8: 1.537
C6-C9: 1.503
C9:N10: 1.369
N10:C11: 1.315
C11:N12: 1.341
N12:N13: 1.353
N13:C9: 1.323
C1-H14: 1.092
C1-H15: 1.090
C1-H16: 1.091
C3-H17: 1.091
C3-H18: 1.092
C3-H19: 1.091
C4-H20: 1.092
C4-H21: 1.087
C4-H22: 1.091
C5-H23: 1.095
C5-H24: 1.093
C7-H25: 1.089
C7-H26: 1.090
C7-H27: 1.087
C8-H28: 1.090
C8-H29: 1.089
C8-H30: 1.090
C11-H31: 1.076
N12-H32: 1.003

angle: value (degrees)
C1-C2-C3: 108.3
C1-C2-C4: 109.5
C1-C2-C5: 112.9
C3-C2-C4: 107.5
C3-C2-C5: 106.2
C4-C2-C5: 112.2
C2-C5-C6: 122.4
C5-C6-C7: 114.2
C5-C6-C8: 106.4
C5-C6-C9: 110.5
C7-C6-C8: 108.5
C7-C6-C9: 110.1
C8-C6-C9: 106.8
C6-C9-N10: 122.4

### C=CCC(=O)Nc1cccc(CN)c1

bond: length (Å)
C1=C2: 1.333
C2-C3: 1.496
C3-C4: 1.527
C4=O5: 1.216
C4-N6: 1.364
N6-C7: 1.406
C7:C8: 1.395
C8:C9: 1.391
C9:C10: 1.389
C10:C11: 1.394
C11-C12: 1.508
C12-N13: 1.462
C11:C14: 1.389
C14:C7: 1.396
C1-H15: 1.083
C1-H16: 1.080
C2-H17: 1.084
C3-H18: 1.088
C3-H19: 1.092
N6-H20: 1.007
C8-H21: 1.076
C9-H22: 1.081
C10-H23: 1.082
C12-H24: 1.095
C12-H25: 1.092
N13-H26: 1.012
N13-H27: 1.011
C14-H28: 1.083

angle: value (degrees)
C1-C2-C3: 124.1
C2-C3-C4: 115.0
C3-C4-O5: 121.3
C3-C4-N6: 113.9
O5-C4-N6: 124.7
C4-N6-C7: 128.8
N6-C7-C8: 123.3
N6-C7-C14: 116.6
C8-C7-C14: 120.1
C7-C8-C9: 118.6
C8-C9-C10: 121.3
C9-C10-C11: 120.0
C10-C11-C12: 120.5
C10-C11-C14: 119.0